**Bond dissociation enthalpies of O=C(O)c1cocc1C(F)(F)F (computed, isolated molecules, 298.15 K, ±0.5 kcal/mol)**

| bond | radicals formed | bond dissociation enthalpy (kcal/mol) |
| --- | --- | --- |
| C-O | O=[C]c1cocc1C(F)(F)F + [OH] (hydroxyl radical) | 109.3 |
| C-C | O=[C]O + FC(F)(F)c1[c]coc1 | 112.5 |
| C-C | O=C(O)c1[c]coc1 + F[C](F)F | 115.9 |
| C-F | O=C(O)c1cocc1[C](F)F + [F] (fluorine atom) | 121.8 |
| O-H | [O]C(=O)c1cocc1C(F)(F)F + [H] (hydrogen atom) | 111.1 |
| C-H | O=C(O)c1[c]occ1C(F)(F)F + [H] (hydrogen atom) | 121.7 |
| C-H | O=C(O)c1co[c]c1C(F)(F)F + [H] (hydrogen atom) | 122.0 |